# Bond strengths, computed (gas phase, 298.15 K, machine-learned potential, ±2 kJ/mol)

## CC(=O)NC1CCCCC1C=O

bond: radicals formed, bond dissociation enthalpy (kJ/mol)
C-C: CC(=O)NC1[CH]CCCC1 + [CH]=O, 350.4
C-H: CC(=O)NC1CCCC[C]1C=O + [H], 364.6
C-C: [CH3] + O=[C]NC1CCCCC1C=O, 370.0
C-H: CC(=O)NC1CCCCC1[C]=O + [H], 374.5
C-H: CC(=O)N[C]1CCCCC1C=O + [H], 400.1
C-N: CC([NH])=O + O=CC1[CH]CCCC1, 407.8
C-N: C[C]=O + [NH]C1CCCCC1C=O, 407.9
C-H: [CH2]C(=O)NC1CCCCC1C=O + [H], 411.4
C-H: CC(=O)NC1CCC[CH]C1C=O + [H], 414.4
C-H: CC(=O)NC1CC[CH]CC1C=O + [H], 415.0
C-H: CC(=O)NC1C[CH]CCC1C=O + [H], 415.0
C-H: CC(=O)NC1[CH]CCCC1C=O + [H], 417.6
N-H: CC(=O)[N]C1CCCCC1C=O + [H], 452.6

## CC(=O)NC1CCCCC1CN

C-C: CC(=O)NC1[CH]CCCC1 + [CH2]N, 349.5
C-N: [CH2]C1CCCCC1NC(C)=O + [NH2], 365.4
C-C: [CH3] + NCC1CCCCC1N[C]=O, 367.2
C-H: CC(=O)NC1CCCCC1[CH]N + [H], 388.8
C-H: CC(=O)N[C]1CCCCC1CN + [H], 390.7
C-N: C[C]=O + [NH]C1CCCCC1CN, 410.3
C-H: [CH2]C(=O)NC1CCCCC1CN + [H], 410.9
C-N: CC([NH])=O + NCC1[CH]CCCC1, 411.5
C-H: CC(=O)NC1CCCC[C]1CN + [H], 411.7
C-H: CC(=O)NC1CCC[CH]C1CN + [H], 414.0
C-H: CC(=O)NC1CC[CH]CC1CN + [H], 414.1
C-H: CC(=O)NC1C[CH]CCC1CN + [H], 414.7
C-H: CC(=O)NC1[CH]CCCC1CN + [H], 420.1
N-H: CC(=O)NC1CCCCC1C[NH] + [H], 420.9
N-H: CC(=O)[N]C1CCCCC1CN + [H], 447.4

## CC(=O)NC1CCCCC1CO

C-C: [CH3] + O=[C]NC1CCCCC1CO, 375.8
C-C: CC(=O)NC1[CH]CCCC1 + [CH2]O, 380.0
C-H: CC(=O)N[C]1CCCCC1CO + [H], 410.1
C-H: CC(=O)NC1C[CH]CCC1CO + [H], 412.9
C-O: [CH2]C1CCCCC1NC(C)=O + [OH], 413.7
C-N: C[C]=O + [NH]C1CCCCC1CO, 414.5
C-H: CC(=O)NC1CCCC[C]1CO + [H], 416.1
C-H: CC(=O)NC1CCCCC1[CH]O + [H], 416.3
C-H: CC(=O)NC1CCC[CH]C1CO + [H], 417.2
C-H: CC(=O)NC1CC[CH]CC1CO + [H], 417.4
C-H: CC(=O)NC1[CH]CCCC1CO + [H], 422.6
C-N: CC([NH])=O + OCC1[CH]CCCC1, 424.0
C-H: [CH2]C(=O)NC1CCCCC1CO + [H], 427.1
N-H: CC(=O)[N]C1CCCCC1CO + [H], 452.0
O-H: CC(=O)NC1CCCCC1C[O] + [H], 453.1

## CC(=O)NC1CCCCC1Cc1ccccc1

C-C: CC(=O)NC1[CH]CCCC1 + [CH2]c1ccccc1, 325.0
C-H: CC(=O)NC1CCCCC1[CH]c1ccccc1 + [H], 366.6
C-C: [CH3] + O=[C]NC1CCCCC1Cc1ccccc1, 368.1
C-H: CC(=O)N[C]1CCCCC1Cc1ccccc1 + [H], 396.2
C-N: C[C]=O + [NH]C1CCCCC1Cc1ccccc1, 403.7
C-N: CC([NH])=O + [CH]1CCCCC1Cc1ccccc1, 404.8
C-H: CC(=O)NC1CCCC[C]1Cc1ccccc1 + [H], 408.1
C-H: [CH2]C(=O)NC1CCCCC1Cc1ccccc1 + [H], 411.7
C-H: CC(=O)NC1C[CH]CCC1Cc1ccccc1 + [H], 414.0
C-H: CC(=O)NC1CC[CH]CC1Cc1ccccc1 + [H], 415.0
C-H: CC(=O)NC1[CH]CCCC1Cc1ccccc1 + [H], 415.2
C-H: CC(=O)NC1CCC[CH]C1Cc1ccccc1 + [H], 415.6
C-C: [CH2]C1CCCCC1NC(C)=O + [c]1ccccc1, 432.7
N-H: CC(=O)[N]C1CCCCC1Cc1ccccc1 + [H], 442.8
C-H: CC(=O)NC1CCCCC1Cc1c[c]ccc1 + [H], 468.8
C-H: CC(=O)NC1CCCCC1Cc1[c]cccc1 + [H], 469.4
C-H: CC(=O)NC1CCCCC1Cc1cc[c]cc1 + [H], 472.0

## CC(=O)NC1CCCCC1N

C-C: [CH3] + NC1CCCCC1N[C]=O, 368.6
C-N: CC(=O)NC1[CH]CCCC1 + [NH2], 368.8
C-H: CC(=O)NC1CCCC[C]1N + [H], 386.4
C-H: CC(=O)N[C]1CCCCC1N + [H], 391.1
C-N: C[C]=O + [NH]C1CCCCC1N, 404.3
C-H: [CH2]C(=O)NC1CCCCC1N + [H], 411.2
C-N: CC([NH])=O + NC1[CH]CCCC1, 411.7
C-H: CC(=O)NC1CC[CH]CC1N + [H], 412.2
C-H: CC(=O)NC1C[CH]CCC1N + [H], 414.9
C-H: CC(=O)NC1CCC[CH]C1N + [H], 415.4
C-H: CC(=O)NC1[CH]CCCC1N + [H], 417.4
N-H: CC(=O)NC1CCCCC1[NH] + [H], 424.4
N-H: CC(=O)[N]C1CCCCC1N + [H], 449.5

## CC(=O)NC1CCCCC1N(C)C

C-N: C[N]C1CCCCC1NC(C)=O + [CH3], 324.0
C-N: CC(=O)NC1[CH]CCCC1 + C[N]C, 334.5
C-C: [CH3] + CN(C)C1CCCCC1N[C]=O, 367.4
C-H: [CH2]N(C)C1CCCCC1NC(C)=O + [H], 384.1
C-H: CC(=O)N[C]1CCCCC1N(C)C + [H], 389.5
C-H: CC(=O)NC1CCCC[C]1N(C)C + [H], 392.2
C-H: [CH2]C(=O)NC1CCCCC1N(C)C + [H], 410.8
C-N: C[C]=O + CN(C)C1CCCCC1[NH], 411.3
C-N: CC([NH])=O + CN(C)C1[CH]CCCC1, 411.8
C-H: CC(=O)NC1CC[CH]CC1N(C)C + [H], 414.2
C-H: CC(=O)NC1C[CH]CCC1N(C)C + [H], 414.7
C-H: CC(=O)NC1CCC[CH]C1N(C)C + [H], 415.2
C-H: CC(=O)NC1[CH]CCCC1N(C)C + [H], 420.5
N-H: CC(=O)[N]C1CCCCC1N(C)C + [H], 445.4